Vibrations (computed, gas phase, harmonic)

**C#CCNC(=O)c1cccc(C(=O)OC)c1, C12H11NO3**

Harmonic vibrations (cm^-1): 19, 41, 50, 56, 94, 116, 123, 161, 185, 204, 214, 258, 309, 317, 328, 350, 377, 432, 440, 488, 513, 564, 646, 663, 682, 688, 724, 741, 794, 832, 842, 896, 945, 968, 994, 1007, 1015, 1017, 1030, 1090, 1113, 1140, 1180, 1186, 1187, 1227, 1257, 1276, 1317, 1328, 1348, 1390, 1463, 1483, 1496, 1508, 1510, 1512, 1551, 1633, 1655, 1729, 1778, 2187, 3051, 3067, 3092, 3150, 3182, 3195, 3196, 3212, 3222, 3463, 3661
Zero-point energy: 5.651 eV
Entropy at 298.15 K (vibrations below 60 cm^-1 counted as 60): 531.8 J/(mol K)
Rotational constants (GHz): 0.823, 0.269, 0.205

**CC(=O)N(c1cccnc1)C(F)(F)F, C8H7F3N2O**

Harmonic vibrations (cm^-1): 30, 40, 76, 89, 109, 189, 204, 266, 324, 334, 363, 410, 426, 458, 516, 545, 585, 615, 624, 646, 702, 722, 766, 819, 924, 944, 970, 1006, 1024, 1047, 1048, 1064, 1066, 1132, 1180, 1216, 1224, 1258, 1266, 1320, 1366, 1379, 1414, 1460, 1485, 1501, 1518, 1627, 1640, 1780, 3073, 3154, 3172, 3181, 3182, 3205, 3218
Zero-point energy: 4.023 eV
Entropy at 298.15 K (vibrations below 60 cm^-1 counted as 60): 461.8 J/(mol K)
Rotational constants (GHz): 1.175, 0.549, 0.451

**Cc1ccccc1/N=C(/B(O)OC(=O)O)n1cccc1, C13H13BN2O4**

Harmonic vibrations (cm^-1): 19, 26, 44, 46, 68, 81, 96, 129, 143, 147, 185, 197, 212, 270, 291, 308, 334, 425, 452, 480, 500, 527, 584, 592, 594, 611, 615, 636, 655, 712, 718, 731, 741, 748, 765, 784, 799, 835, 851, 870, 876, 880, 898, 900, 958, 961, 993, 1007, 1041, 1063, 1063, 1076, 1094, 1107, 1132, 1142, 1172, 1208, 1239, 1241, 1294, 1302, 1305, 1319, 1344, 1378, 1417, 1433, 1448, 1470, 1476, 1492, 1506, 1514, 1524, 1581, 1620, 1649, 1702, 1788, 3031, 3096, 3128, 3173, 3185, 3197, 3208, 3250, 3263, 3288, 3296, 3644, 3806
Zero-point energy: 6.881 eV
Entropy at 298.15 K (vibrations below 60 cm^-1 counted as 60): 577.0 J/(mol K)
Rotational constants (GHz): 0.506, 0.225, 0.183

**C=CC(=O)CC(=O)COC, C7H10O3**

Harmonic vibrations (cm^-1): 26, 45, 94, 100, 124, 165, 193, 224, 258, 351, 413, 444, 496, 514, 547, 595, 692, 821, 838, 949, 976, 988, 1019, 1024, 1037, 1152, 1182, 1190, 1213, 1239, 1255, 1287, 1304, 1362, 1398, 1441, 1453, 1472, 1494, 1502, 1517, 1668, 1736, 1787, 3003, 3008, 3056, 3063, 3066, 3121, 3146, 3158, 3187, 3250
Zero-point energy: 4.379 eV
Entropy at 298.15 K (vibrations below 60 cm^-1 counted as 60): 439.0 J/(mol K)
Rotational constants (GHz): 1.681, 0.955, 0.746